**Geometry, computed (isolated molecules, Å, at the energy minimum)**

14
C4H7NOS
C -0.81 -0.67 -1.13
O 0.76 1.48 -0.65
H 2.22 1.00 0.80
H -1.67 -0.02 -1.24
H 1.04 2.27 1.30
H -2.01 -1.57 0.28
N -1.06 -1.70 -0.06
H -0.82 0.72 1.06
C 0.38 0.08 -0.57
C 1.19 1.35 0.75
H 1.28 -0.52 -0.74
S -0.03 -1.49 1.36
H -0.60 -1.17 -2.07
C 0.14 0.23 0.90

Structure: C1NS[C@H]2CO[C@H]12

40
C15H22N2O
C 2.83 1.29 -0.91
C -2.52 1.08 -0.69
H 2.61 1.37 -1.97
H -0.30 0.11 -2.01
H -2.71 0.08 -1.07
C 1.78 -3.24 -0.10
H -1.94 1.84 -2.62
C -1.20 -0.51 3.03
H -1.81 2.00 1.12
H 0.78 -0.46 2.24
H 3.83 0.89 -0.80
H 1.87 -4.61 -1.76
H 0.10 1.14 2.58
C -0.59 0.28 0.73
H -1.43 2.84 -1.27
H 2.03 -0.62 -2.74
H -3.10 -0.75 1.28
H -0.74 -0.73 0.33
N 1.95 -2.65 -2.39
C 1.95 -1.38 -1.98
H -3.48 1.60 -0.67
H -1.36 -1.54 2.68
C 1.85 -1.02 -0.63
C -0.19 1.11 -1.60
C -1.55 1.80 -1.61
H 1.71 -4.00 0.66
C 0.40 1.02 -0.19
H -0.91 -0.54 4.07
N 1.77 -1.97 0.32
O -2.42 0.20 2.98
H 0.50 2.04 0.20
H 0.50 1.65 -2.26
C 1.87 -3.58 -1.44
H 2.13 0.38 0.88
C 1.82 0.41 -0.16
C -1.95 0.98 0.72
C -2.91 0.27 1.66
C -0.12 0.15 2.18
H -3.87 0.79 1.71
H 2.81 2.30 -0.50

Structure: C[C@H](c1cnccn1)[C@H]1CCC[C@H]2COCC[C@@H]21

26
C12H13F
H 0.50 -4.26 -1.54
C 1.61 -0.69 0.03
H 2.15 -1.42 0.64
C -0.12 -2.54 -0.28
F -0.79 5.34 0.44
C -0.79 4.00 0.29
H -0.06 -4.41 0.91
H 0.93 4.02 -0.98
C 0.88 -3.49 -0.88
H 2.12 -0.64 -0.93
H 1.84 -3.10 -1.16
C -1.77 1.89 0.76
H 1.70 0.27 0.52
C 0.18 -1.10 -0.13
C -0.85 -0.22 -0.13
C 0.18 3.41 -0.49
H -2.53 3.77 1.51
C -0.79 1.24 0.00
H -1.16 -2.75 -0.52
C 0.17 2.03 -0.63
H -2.54 1.30 1.24
C 0.55 -3.58 0.58
C -1.78 3.27 0.92
H -1.85 -0.64 -0.20
H 1.30 -3.25 1.28
H 0.91 1.56 -1.26

Structure: C/C(=C\c1ccc(F)cc1)C1CC1

16
C6H7BrN2
H 2.09 1.71 2.18
H 2.41 0.58 0.86
C 0.44 1.48 0.79
N -1.10 -0.36 0.52
N 0.30 0.27 -1.30
H 0.15 -0.84 -3.03
Br -2.92 -2.42 0.57
C -0.23 -0.73 -2.02
C -0.16 0.41 -0.06
H 0.75 2.30 0.14
H -0.31 1.84 1.49
C 1.65 0.94 1.55
H -1.63 -2.38 -2.12
H 1.35 0.11 2.20
C -1.60 -1.33 -0.22
C -1.20 -1.58 -1.53

Structure: CCc1nccc(Br)n1

28
C9H12BNO4S
H 2.03 2.48 1.60
H -2.65 0.40 -1.62
C 1.56 -1.27 0.88
O -1.68 -0.71 0.48
H -3.54 -1.02 1.93
C 0.80 1.02 0.66
H -2.57 -1.33 -1.98
B -2.21 -1.94 0.88
H 0.91 2.23 -1.97
H 1.52 3.43 -0.79
C -2.08 -0.37 -2.15
C 1.91 1.43 1.39
O 0.30 -0.12 -2.30
N -0.51 -0.83 -0.31
C -0.68 -0.38 -1.63
C 2.67 -0.85 1.60
H 3.39 -1.57 1.95
H -2.05 -0.16 -3.21
C 2.84 0.51 1.85
H 3.70 0.85 2.42
C 0.63 -0.35 0.41
H 1.41 -2.32 0.67
H -0.95 -2.99 -0.10
S -0.38 2.20 0.06
O -1.71 -3.13 0.48
O -3.29 -1.91 1.70
C 0.63 2.97 -1.22
H 0.01 3.74 -1.67

Structure: CSc1ccccc1N(OB(O)O)C(C)=O